# (MgS)4 clusters (±0.05 eV), computed

isomer,shape,neighbours per atom,relative energy (eV)
A,round,3.0,0.0
B,flat,2.0,1.8
C,long,2.5,1.9
D,flat,2.5,2.0
E,flattened,2.2,2.1
F,compact,2.5,2.2

Isomer A (Å):
atom,x,y,z
Mg,0.232,0.209,0.219
S,-0.072,-0.094,2.586
S,-0.110,2.570,-0.090
Mg,0.190,2.278,2.279
S,2.606,-0.053,-0.076
Mg,2.291,0.249,2.290
Mg,2.262,2.310,0.221
S,2.551,2.623,2.589

Neighbours:
Mg: 4 with 3 S
S: 4 with 3 Mg

Isomer B (Å):
Mg -2.897 -0.920 0.485
S -3.745 0.582 -0.969
Mg 0.673 -1.437 -2.871
Mg -2.197 0.537 -2.609
S -1.739 -2.477 1.636
S 1.474 -3.000 -1.455
S -0.445 0.176 -3.983
Mg -0.037 -2.895 0.216

Neighbours:
Mg: 4 with 2 S
S: 4 with 2 Mg

Isomer C (Å):
Mg (-1.03, -0.35, 0.98); S (2.27, 1.44, -2.09); Mg (0.36, 2.43, -1.47); Mg (-0.27, -2.94, 0.28); S (1.26, -1.49, 1.19); S (-0.32, 1.86, 0.65); Mg (1.72, 0.47, -0.04); S (-2.36, -2.13, 0.25)

Neighbours:
Mg: 2 with 3 S, 2 with 2 S
S: 2 with 2 Mg, 2 with 3 Mg

* * *

# (TlF)4 clusters (machine-learned potential, ±0.05 eV)

isomer	shape	neighbours per atom	relative energy (eV)
A	round	3.0	0.0
B	compact	2.5	0.7
C	long	2.5	0.8
D	long	2.2	0.8
E	compact	2.0	1.1
F	flat	2.0	1.2
G	compact	2.0	2.4

Isomer A (Å):
atom,x,y,z
F,1.029,-3.083,2.586
Tl,0.663,-0.822,3.373
Tl,-0.041,-0.360,-0.327
F,-1.052,-1.201,1.706
F,1.790,-0.574,1.244
Tl,2.650,-2.796,0.809
F,0.493,-2.721,-0.287
Tl,-1.013,-3.602,1.393

Neighbours:
F: 4 with 3 Tl
Tl: 4 with 3 F

Isomer B (Å):
atom,x,y,z
F,0.752,1.684,1.350
Tl,-1.425,-1.719,-0.017
F,-0.270,-1.224,1.892
Tl,-1.463,2.492,0.530
Tl,1.413,1.355,-1.031
F,-0.873,0.406,-0.700
F,0.022,3.156,-1.060
Tl,1.046,0.208,3.090

Neighbours:
F: 2 with 3 Tl, 2 with 2 Tl
Tl: 2 with 2 F, 2 with 3 F

Isomer C (Å):
8
Tl4F4
F       0.864      0.158      0.285
Tl     -1.432      0.398      1.193
F       0.837     -0.472     -2.459
Tl      0.999      1.709     -1.626
Tl     -1.564      4.054      0.458
F      -1.265      2.007     -0.664
F      -1.329      2.547      2.102
Tl      1.144     -1.924     -0.778

Neighbours:
F: 2 with 3 Tl, 2 with 2 Tl
Tl: 2 with 3 F, 2 with 2 F

* * *

# (ZnCl2)3 clusters (from a machine-learned potential, ±0.05 eV)

isomer,shape,neighbours per atom,relative energy (eV)
A,long,2.2,0.0
B,compact,2.4,0.4
C,compact,2.2,0.5
D,flattened,2.2,0.5
E,long,2.2,3.8
F,long,2.0,4.0

Isomer A (Å):
Cl 0.151 -2.748 -0.124
Cl -0.105 0.291 -2.567
Cl 3.537 -3.740 1.736
Cl 2.187 -0.170 0.562
Cl -1.621 0.688 0.401
Zn -1.866 1.452 -1.724
Zn 0.154 -0.484 -0.433
Cl -3.240 2.767 -2.593
Zn 2.170 -2.421 0.862

Neighbours:
Cl: 4 with 2 Zn, 2 with 1 Zn
Zn: 2 with 3 Cl, 1 with 4 Cl

Isomer B (Å):
atom,x,y,z
Zn,0.447,-1.697,0.247
Zn,-1.296,1.179,-0.606
Cl,-1.793,2.434,-2.216
Cl,-1.677,2.039,1.675
Cl,0.430,-1.398,2.693
Cl,1.077,0.728,0.036
Cl,1.673,-3.212,-0.538
Cl,-1.714,-1.050,-0.197
Zn,-0.137,0.573,2.028

Neighbours:
Cl: 3 with 2 Zn, 2 with 1 Zn, 1 with 3 Zn
Zn: 2 with 4 Cl, 1 with 3 Cl

Isomer C (Å):
atom,x,y,z
Cl,1.925,-0.618,0.250
Cl,-1.079,1.031,0.866
Zn,0.270,-0.805,-1.264
Cl,-0.982,-2.313,-0.306
Cl,0.044,0.926,-2.568
Zn,-0.008,2.272,-0.625
Zn,-0.008,-1.045,1.539
Cl,-0.170,-1.661,3.543
Cl,0.768,4.211,-0.751

Neighbours:
Cl: 4 with 2 Zn, 2 with 1 Zn
Zn: 2 with 3 Cl, 1 with 4 Cl

* * *

# CaF2 clusters by size (errors not measured)

| units | shape | neighbours per atom | binding energy per unit, from single units (kJ/mol) |
| --- | --- | --- | --- |
| 2 | long | 2.3 | 140 |
| 3 | compact | 2.9 | 197 |
| 4 | compact | 3.0 | 233 |
| 5 | round | 3.3 | 263 |